Reaction enthalpies from bond strengths (calculated, gas phase, 298.15 K, bond dissociation enthalpies in kcal/mol, machine-learned potential, ±0.5 kcal/mol)

CN(CC#N)CS(=O)(=O)c1cc(F)cnn1 + C (methane) → CN(C)CS(=O)(=O)c1cc(F)cnn1 + CC#N (acetonitrile): ΔH 1.8 kcal/mol
  broken: N-C in CN(CC#N)CS(=O)(=O)c1cc(F)cnn1 73.2, C-H in C (methane) 104.7
  formed: N-C in CN(C)CS(=O)(=O)c1cc(F)cnn1 79.8, C-H in CC#N (acetonitrile) 96.3

CC(N)(C#N)CF + O (water) → CC(N)(O)CF + C#N (hydrogen cyanide): ΔH 7.4 kcal/mol
  broken: C-C in CC(N)(C#N)CF 109.9, O-H in O (water) 118.6
  formed: C-O in CC(N)(O)CF 94.8, C-H in C#N (hydrogen cyanide) 126.3

CC(=O)C1CCCCS1 + OO (hydrogen peroxide) → OC1CCCCS1 + CC(=O)O (acetic acid): ΔH -73.7 kcal/mol
  broken: C-C in CC(=O)C1CCCCS1 76.4, O-O in OO (hydrogen peroxide) 50.1
  formed: C-O in OC1CCCCS1 90.9, C-O in CC(=O)O (acetic acid) 109.3